**Conformers, computed (gas phase, atoms numbered as in the SMILES, hydrogens last, ±0.1 kcal/mol)**

C=C/C=C\C=C/CO:

conformer	shape	relative energy (kcal/mol)
1	C1-C2-C3-C4 180°; C3-C4-C5-C6 -180°; C5-C6-C7-O8 120°; C6-C7-O8-H18 -55°	0.00
2	C1-C2-C3-C4 -179°; C3-C4-C5-C6 -179°; C5-C6-C7-O8 -136°; C6-C7-O8-H18 -172°	1.06
3	C1-C2-C3-C4 175°; C3-C4-C5-C6 -51°; C5-C6-C7-O8 -131°; C6-C7-O8-H18 61°	1.83
4	C1-C2-C3-C4 171°; C3-C4-C5-C6 -59°; C5-C6-C7-O8 120°; C6-C7-O8-H18 -76°	2.52
5	C1-C2-C3-C4 175°; C3-C4-C5-C6 -51°; C5-C6-C7-O8 -136°; C6-C7-O8-H18 -176°	2.63

C=C/C=C/C=C\COC:

conformer	shape	relative energy (kcal/mol)
1	C1-C2-C3-C4 179°; C3-C4-C5-C6 180°; C5-C6-C7-O8 121°; C6-C7-O8-C9 -71°	0.00
2	C1-C2-C3-C4 179°; C3-C4-C5-C6 179°; C5-C6-C7-O8 -133°; C6-C7-O8-C9 -178°	0.36
3	C1-C2-C3-C4 -179°; C3-C4-C5-C6 179°; C5-C6-C7-O8 -35°; C6-C7-O8-C9 -68°	0.75
4	C1-C2-C3-C4 180°; C3-C4-C5-C6 -180°; C5-C6-C7-O8 -132°; C6-C7-O8-C9 -79°	1.73
5	C1-C2-C3-C4 -178°; C3-C4-C5-C6 33°; C5-C6-C7-O8 148°; C6-C7-O8-C9 179°	2.55

C=C/C=C\C=C\COC:

conformer	shape	relative energy (kcal/mol)
1	C1-C2-C3-C4 180°; C3-C4-C5-C6 180°; C5-C6-C7-O8 0°; C6-C7-O8-C9 180°	0.00
2	C1-C2-C3-C4 180°; C3-C4-C5-C6 180°; C5-C6-C7-O8 -122°; C6-C7-O8-C9 70°	0.06
3	C1-C2-C3-C4 179°; C3-C4-C5-C6 180°; C5-C6-C7-O8 -126°; C6-C7-O8-C9 -177°	0.42
4	C1-C2-C3-C4 -179°; C3-C4-C5-C6 -180°; C5-C6-C7-O8 -10°; C6-C7-O8-C9 -81°	0.60
5	C1-C2-C3-C4 -179°; C3-C4-C5-C6 179°; C5-C6-C7-O8 -117°; C6-C7-O8-C9 -74°	1.58